Bond dissociation enthalpy by substituent (computed, gas phase, 298.15 K, from a machine-learned potential, ±0.02 eV):

substituent	molecule	product	bond dissociation enthalpy (eV)
methylthio	CSCCCCF	CSC[CH]CCF + [H]	4.227
mercapto	FCCCCS	FCC[CH]CS + [H]	4.252
benzyl	FCCCCCc1ccccc1	FCC[CH]CCc1ccccc1 + [H]	4.276
dimethylamino	CN(C)CCCCF	CN(C)C[CH]CCF + [H]	4.289
H	CCCCF	C[CH]CCF + [H]	4.289
carbamoyl	NC(=O)CCCCF	NC(=O)C[CH]CCF + [H]	4.301
formyl	O=CCCCCF	O=CC[CH]CCF + [H]	4.327
trifluoromethyl	FCCCCC(F)(F)F	FCC[CH]CC(F)(F)F + [H]	4.335

substituent	molecule	product	bond dissociation enthalpy (eV)
cyclopropyl	CS(=O)(=O)c1cccc(C(=O)CC2CC2)c1	CS(=O)(=O)c1cc[c]c(C(=O)CC2CC2)c1 + [H]	4.883
acetoxy	CC(=O)OCC(=O)c1cccc(S(C)(=O)=O)c1	CC(=O)OCC(=O)c1[c]ccc(S(C)(=O)=O)c1 + [H]	4.886
isopropyl	CC(C)CC(=O)c1cccc(S(C)(=O)=O)c1	CC(C)CC(=O)c1[c]ccc(S(C)(=O)=O)c1 + [H]	4.887
acetamido	CC(=O)NCC(=O)c1cccc(S(C)(=O)=O)c1	CC(=O)NCC(=O)c1[c]ccc(S(C)(=O)=O)c1 + [H]	4.889
H	CC(=O)c1cccc(S(C)(=O)=O)c1	CC(=O)c1[c]ccc(S(C)(=O)=O)c1 + [H]	4.897
trifluoromethyl	CS(=O)(=O)c1cccc(C(=O)CC(F)(F)F)c1	CS(=O)(=O)c1cc[c]c(C(=O)CC(F)(F)F)c1 + [H]	4.904
ethynyl	C#CCC(=O)c1cccc(S(C)(=O)=O)c1	C#CCC(=O)c1[c]ccc(S(C)(=O)=O)c1 + [H]	4.914
carboxy	CS(=O)(=O)c1cccc(C(=O)CC(=O)O)c1	CS(=O)(=O)c1cc[c]c(C(=O)CC(=O)O)c1 + [H]	4.928

substituent	molecule	product	bond dissociation enthalpy (eV)
amino	CN(C)CC(N)N=O	CN(C)C[C](N)N=O + [H]	2.772
4-aminophenyl	CN(C)CC(N=O)c1ccc(N)cc1	CN(C)C[C](N=O)c1ccc(N)cc1 + [H]	2.799
vinyl	C=CC(CN(C)C)N=O	C=C[C](CN(C)C)N=O + [H]	2.830
isopropenyl	C=C(C)C(CN(C)C)N=O	C=C(C)[C](CN(C)C)N=O + [H]	2.852
dimethylphosphino	CN(C)CC(N=O)P(C)C	CN(C)C[C](N=O)P(C)C + [H]	2.869
methoxy	COC(CN(C)C)N=O	CO[C](CN(C)C)N=O + [H]	2.913
H	CN(C)CCN=O	CN(C)C[CH]N=O + [H]	3.025